**Calculated geometry (isolated molecules, Å, at the energy minimum)**

COc1c[nH]cc1NC[C@@H]1[C@@H]2C[C@@H](S(C)(=O)=O)[C@H](B(O)O)C[C@@H]12, C14H23BN2O5S

Rotational constants (GHz): 0.395, 0.160, 0.139

46
COc1c[nH]cc1NC[C@@H]1[C@@H]2C[C@@H](S(C)(=O)=O)[C@H](B(O)O)C[C@@H]12 C14H23BN2O5S
C -1.254 3.880 0.616
O -0.174 3.514 -0.219
C 0.900 3.031 0.456
C 1.099 2.895 1.811
N 2.340 2.318 1.971
C 2.935 2.135 0.752
C 2.056 2.548 -0.221
N 2.262 2.472 -1.618
C 1.937 1.170 -2.209
C 0.474 0.809 -2.168
C -0.214 0.318 -0.925
C 0.170 -0.288 0.389
C -0.440 -1.738 0.328
S -1.260 -2.113 1.866
C 0.042 -2.075 3.060
O -1.757 -3.462 1.798
O -2.178 -1.051 2.178
C -1.498 -2.042 -0.789
B -1.790 -3.598 -0.873
O -3.032 -4.146 -1.005
O -0.709 -4.421 -1.002
C -1.069 -1.554 -2.241
C 0.109 -0.651 -2.024
H -1.605 3.020 1.191
H -0.961 4.678 1.302
H -2.048 4.234 -0.035
H 0.479 3.141 2.653
H 2.799 2.200 2.852
H 3.926 1.730 0.657
H 1.723 3.196 -2.074
H 2.520 0.417 -1.677
H 2.286 1.175 -3.243
H -0.161 1.454 -2.766
H -1.263 0.595 -0.943
H -0.237 0.273 1.231
H 1.251 -0.352 0.513
H 0.356 -2.482 0.255
H 0.508 -1.093 3.053
H 0.757 -2.859 2.828
H -0.432 -2.262 4.021
H -2.404 -1.493 -0.519
H -3.737 -3.530 -0.810
H -0.975 -5.341 -1.067
H -0.825 -2.405 -2.879
H -1.910 -1.028 -2.692
H 1.002 -1.222 -1.782

COc1c[nH]cc1NN, C5H9N3O

Rotational constants (GHz): 2.546, 1.335, 0.889

18
COc1c[nH]cc1NN C5H9N3O
C 2.490 0.863 -1.174
O 1.655 0.657 -0.054
C 0.417 0.198 -0.373
C -0.123 -0.126 -1.596
N -1.406 -0.557 -1.363
C -1.685 -0.511 -0.017
C -0.565 -0.039 0.627
N -0.384 0.237 1.988
N -1.208 -0.486 2.886
H 2.638 -0.069 -1.724
H 3.442 1.219 -0.796
H 2.056 1.610 -1.844
H 0.292 -0.096 -2.585
H -2.045 -0.859 -2.070
H -2.648 -0.791 0.367
H 0.581 0.127 2.259
H -2.079 0.021 2.975
H -1.427 -1.398 2.493

COc1c[nH]nc1[C@@H](CC(=O)OCC=O)c1nnncc1N, C12H14N6O4

Rotational constants (GHz): 0.473, 0.201, 0.182

36
COc1c[nH]nc1[C@@H](CC(=O)OCC=O)c1nnncc1N C12H14N6O4
C 2.574 -2.073 -0.285
O 1.638 -1.017 -0.420
C 0.351 -1.416 -0.363
C -0.182 -2.688 -0.329
N -1.528 -2.518 -0.290
N -1.893 -1.232 -0.275
C -0.756 -0.538 -0.320
C -0.787 0.966 -0.300
C 0.371 1.549 0.503
C 0.348 1.057 1.921
O -0.617 0.664 2.522
O 1.577 1.140 2.483
C 1.642 0.646 3.803
C 1.641 -0.861 3.855
O 1.622 -1.575 2.887
C -0.826 1.527 -1.705
N 0.248 2.173 -2.147
N 0.291 2.712 -3.356
N -0.754 2.628 -4.158
C -1.851 1.994 -3.757
C -1.967 1.390 -2.510
N -3.116 0.784 -2.084
H 3.557 -1.616 -0.313
H 2.430 -2.586 0.666
H 2.476 -2.779 -1.113
H 0.272 -3.661 -0.314
H -2.231 -3.227 -0.224
H -1.726 1.237 0.190
H 1.329 1.312 0.053
H 0.295 2.637 0.524
H 2.578 1.009 4.228
H 0.813 1.013 4.410
H 1.674 -1.277 4.878
H -2.668 1.974 -4.468
H -3.021 0.044 -1.398
H -3.805 0.607 -2.795

COc1c[nH]nc1N(C)[C@@H](O)c1ccccn1, C11H14N4O2

Rotational constants (GHz): 0.954, 0.285, 0.249

31
COc1c[nH]nc1N(C)[C@@H](O)c1ccccn1 C11H14N4O2
C 3.110 -0.612 -2.256
O 1.978 -0.495 -1.416
C 1.245 -1.636 -1.330
C 1.445 -2.866 -1.911
N 0.442 -3.655 -1.450
N -0.404 -3.010 -0.624
C 0.075 -1.775 -0.540
N -0.490 -0.807 0.292
C -1.571 -1.300 1.134
C -0.785 0.454 -0.369
O -1.963 0.416 -1.129
C -0.852 1.557 0.674
C 0.235 1.806 1.510
C 0.129 2.823 2.442
C -1.056 3.552 2.511
C -2.081 3.230 1.638
N -1.985 2.251 0.730
H 2.809 -0.843 -3.280
H 3.617 0.347 -2.232
H 3.782 -1.392 -1.892
H 2.200 -3.233 -2.582
H 0.273 -4.618 -1.661
H -1.870 -0.505 1.815
H -2.437 -1.618 0.552
H -1.210 -2.147 1.710
H 0.054 0.657 -1.034
H -2.565 1.054 -0.717
H 1.123 1.198 1.421
H 0.951 3.047 3.107
H -1.182 4.352 3.226
H -3.018 3.770 1.658